**Tautomeric equilibria, calculated (gas phase, 298.15 K, ±0.016 eV)**

{"tautomer_a": "COC1=C(O)OC1", "tautomer_b": "COC1COC1=O", "delta_h_a_to_b_ev": -1.502, "delta_g_a_to_b_ev": -1.466, "b_at_equilibrium": ">99"}
{"tautomer_a": "O=C(O)C(O)C=CO", "tautomer_b": "O=CCC(O)C(=O)O", "delta_h_a_to_b_ev": -0.287, "delta_g_a_to_b_ev": -0.300, "b_at_equilibrium": ">99"}
{"tautomer_a": "O=CCC(O)=C(O)O", "tautomer_b": "O=CCC(O)C(=O)O", "delta_h_a_to_b_ev": -0.978, "delta_g_a_to_b_ev": -0.948, "b_at_equilibrium": ">99"}
{"tautomer_a": "O=C(C=CO)C(O)O", "tautomer_b": "O=CCC(O)C(=O)O", "delta_h_a_to_b_ev": -0.520, "delta_g_a_to_b_ev": -0.525, "b_at_equilibrium": ">99"}
{"tautomer_a": "O=CCC(=O)C(O)O", "tautomer_b": "O=CCC(O)C(=O)O", "delta_h_a_to_b_ev": -0.678, "delta_g_a_to_b_ev": -0.668, "b_at_equilibrium": ">99"}
{"tautomer_a": "C#CC(C)CC=C(O)O", "tautomer_b": "C#CC(C)CCC(=O)O", "delta_h_a_to_b_ev": -1.067, "delta_g_a_to_b_ev": -1.083, "b_at_equilibrium": ">99"}
{"tautomer_a": "O=NC(Cl)CCCl", "tautomer_b": "ON=C(Cl)CCCl", "delta_h_a_to_b_ev": -0.784, "delta_g_a_to_b_ev": -0.761, "b_at_equilibrium": ">99"}
{"tautomer_a": "NC(S)=C(O)OCS", "tautomer_b": "NC(S)C(=O)OCS", "delta_h_a_to_b_ev": -0.946, "delta_g_a_to_b_ev": -0.921, "b_at_equilibrium": ">99"}
{"tautomer_a": "NC(=S)C(O)OCS", "tautomer_b": "NC(S)C(=O)OCS", "delta_h_a_to_b_ev": -0.229, "delta_g_a_to_b_ev": -0.250, "b_at_equilibrium": ">99"}
{"tautomer_a": "N=C(S)C(O)OCS", "tautomer_b": "NC(S)C(=O)OCS", "delta_h_a_to_b_ev": -0.622, "delta_g_a_to_b_ev": -0.625, "b_at_equilibrium": ">99"}
{"tautomer_a": "CCC(O)=COC", "tautomer_b": "CCC(=O)COC", "delta_h_a_to_b_ev": -0.334, "delta_g_a_to_b_ev": -0.352, "b_at_equilibrium": ">99"}
{"tautomer_a": "CC=C(O)COC", "tautomer_b": "CCC(=O)COC", "delta_h_a_to_b_ev": -0.361, "delta_g_a_to_b_ev": -0.388, "b_at_equilibrium": ">99"}
{"tautomer_a": "N=c1cn[nH]cc1CO", "tautomer_b": "Nc1cnncc1CO", "delta_h_a_to_b_ev": -0.280, "delta_g_a_to_b_ev": -0.289, "b_at_equilibrium": ">99"}
{"tautomer_a": "CN(C)C=C(O)NO", "tautomer_b": "CN(C)CC(=O)NO", "delta_h_a_to_b_ev": -0.900, "delta_g_a_to_b_ev": -0.887, "b_at_equilibrium": ">99"}
{"tautomer_a": "CN(C)CC(O)=NO", "tautomer_b": "CN(C)CC(=O)NO", "delta_h_a_to_b_ev": -0.196, "delta_g_a_to_b_ev": -0.185, "b_at_equilibrium": ">99"}
{"tautomer_a": "CN(C)CC(O)N=O", "tautomer_b": "CN(C)CC(=O)NO", "delta_h_a_to_b_ev": -1.200, "delta_g_a_to_b_ev": -1.195, "b_at_equilibrium": ">99"}